Calculated geometry of CSc1cc(CN)nc(/N=N\c2ccc(Cl)c(O)c2)c1NC(C)=O, C15H16ClN5O2S (gas phase, Å, at the energy minimum):

40
CSc1cc(CN)nc(/N=N\c2ccc(Cl)c(O)c2)c1NC(C)=O
H 0.9739 1.0032 -4.3754
H -1.1003 2.0798 2.9608
C 1.3961 2.2799 -0.2006
C 1.5490 1.2675 -1.1414
H -1.2295 -1.0851 4.9896
H 1.8342 2.6149 -2.7661
H 1.4692 3.3185 -0.4889
N 0.7444 -2.6216 0.1113
H 0.2587 -0.1439 5.2646
N 0.8296 0.1960 2.7958
C -0.7193 -2.6423 -3.2697
H 2.8160 1.1469 -2.8293
C -1.2645 -1.5140 -0.7728
C -0.1378 -2.2985 -0.9733
C 0.1239 -2.9007 -2.2011
H -1.4784 -1.0912 0.1993
H 0.3505 -1.8571 4.8454
C -0.2021 -0.9342 4.6747
N 1.2656 -1.7318 0.8076
C 1.1279 1.9440 1.1232
S 0.9569 3.2058 2.3516
C -0.8261 3.0816 2.6409
H 1.2593 0.7828 3.4937
H 0.6837 -0.0435 -3.1611
H -1.0599 3.7931 3.4292
H -1.3679 3.3452 1.7374
Cl -2.9056 -1.5043 -4.4068
H 0.9879 -3.5388 -2.3123
O -3.2133 -0.5048 -1.6251
C -2.1246 -1.2766 -1.8392
C 1.8197 1.5394 -2.5934
H -0.5327 -3.0707 -4.2434
C -0.1832 -0.6417 3.1986
N 0.7499 0.9421 -3.3910
N 1.4430 -0.0224 -0.8155
H -3.6863 -0.4109 -2.4596
C 1.1779 -0.3460 0.4411
C -1.8318 -1.8311 -3.0854
C 1.0264 0.5933 1.4671
O -0.9802 -1.1228 2.4192

Rotational constants (GHz): 0.320, 0.142, 0.126